Geometry of CN(CCN)C(=O)C[SiH3], C5H14N2OSi (computed, gas phase, Å, at the energy minimum):

23
CN(CCN)C(=O)C[SiH3]
C 0.9688 -1.6914 -0.4052
H -1.8632 2.8245 0.8706
C 1.0396 1.0262 -1.3072
H -0.5153 -4.0290 -0.1858
N -0.2025 0.4308 -0.8579
Si 0.6058 -3.3231 0.4548
H 1.2223 -1.8581 -1.4543
O -1.2339 -1.2054 0.3254
H 1.6177 1.4286 -0.4719
H 0.3538 -3.1215 1.8904
C -1.2802 1.3551 -0.5524
H 0.8045 1.8383 -1.9931
H 1.6442 0.2993 -1.8392
H 1.8174 -4.1637 0.3137
H 1.8380 -1.2115 0.0508
H -1.0409 0.7067 1.9485
H -0.3216 2.0407 2.5625
N -0.4185 1.4755 1.7310
C -0.2428 -0.7992 -0.2774
C -0.9532 2.2644 0.6273
H -2.1594 0.7570 -0.3307
H -0.1962 2.9960 0.3373
H -1.4842 1.9598 -1.4371

Rotational constants (GHz): 2.452, 0.771, 0.692